Enthalpies of isomers of C13H21NOS2, calculated (isolated molecules, 298.15 K, ±1.1 kJ/mol):

| isomer | relative enthalpy (kJ/mol) |
| --- | --- |
| O=C([C@H]1C[C@H]2CSCN[C@H]2C1)C1(S)CCCC1 | 10 |
| O=C([C@H]1C[C@@H]2CSCN[C@@H]2C1)C1(S)CCCC1 | 5 |
| O=C([C@H]1C[C@@H]2CSCN[C@H]2C1)C1(S)CCCC1 | 0 |
| O=C([C@H]1C[C@H]2CSCN[C@@H]2C1)C1(S)CCCC1 | 0 |